Bond strengths (calculated, isolated molecules, 298.15 K, from a machine-learned potential, ±2 kJ/mol):

**NCc1ccc2ccc(C(N)=O)nc2c1**

bond: radicals formed; bond dissociation enthalpy (kJ/mol)
C-N: amino radical ([NH2]) + [CH2]c1ccc2ccc(C(N)=O)nc2c1; 305
C-H: N[CH]c1ccc2ccc(C(N)=O)nc2c1 + hydrogen atom ([H]); 327
C-C: [CH2]N + NC(=O)c1ccc2cc[c]cc2n1; 402
C-C: NCc1ccc2cc[c]nc2c1 + N[C]=O; 414
N-H: [NH]Cc1ccc2ccc(C(N)=O)nc2c1 + hydrogen atom ([H]); 420
C-N: NCc1ccc2ccc([C]=O)nc2c1 + amino radical ([NH2]); 438
C-H: NCc1ccc2[c]cc(C(N)=O)nc2c1 + hydrogen atom ([H]); 471
C-H: NCc1c[c]c2ccc(C(N)=O)nc2c1 + hydrogen atom ([H]); 472
C-H: NCc1[c]cc2ccc(C(N)=O)nc2c1 + hydrogen atom ([H]); 473
C-H: NCc1[c]c2nc(C(N)=O)ccc2cc1 + hydrogen atom ([H]); 480
C-H: NCc1ccc2c[c]c(C(N)=O)nc2c1 + hydrogen atom ([H]); 484
N-H: [NH]C(=O)c1ccc2ccc(CN)cc2n1 + hydrogen atom ([H]); 485

**NCc1ccc2ccc(C=O)cc2n1**

C-H: N[CH]c1ccc2ccc(C=O)cc2n1 + hydrogen atom ([H]); 312
C-N: amino radical ([NH2]) + [CH2]c1ccc2ccc(C=O)cc2n1; 313
C-H: NCc1ccc2ccc([C]=O)cc2n1 + hydrogen atom ([H]); 382
C-C: [CH2]N + O=Cc1ccc2cc[c]nc2c1; 385
C-C: NCc1ccc2cc[c]cc2n1 + formyl radical ([CH]=O); 416
N-H: [NH]Cc1ccc2ccc(C=O)cc2n1 + hydrogen atom ([H]); 418
C-H: NCc1c[c]c2ccc(C=O)cc2n1 + hydrogen atom ([H]); 471
C-H: NCc1ccc2[c]cc(C=O)cc2n1 + hydrogen atom ([H]); 472
C-H: NCc1[c]cc2ccc(C=O)cc2n1 + hydrogen atom ([H]); 472
C-H: NCc1ccc2c[c]c(C=O)cc2n1 + hydrogen atom ([H]); 481
C-H: NCc1ccc2ccc(C=O)[c]c2n1 + hydrogen atom ([H]); 483

**NCc1ccc2ccc(C=O)nc2c1**

C-N: amino radical ([NH2]) + [CH2]c1ccc2ccc(C=O)nc2c1; 305
C-H: N[CH]c1ccc2ccc(C=O)nc2c1 + hydrogen atom ([H]); 327
C-C: NCc1ccc2cc[c]nc2c1 + formyl radical ([CH]=O); 390
C-H: NCc1ccc2ccc([C]=O)nc2c1 + hydrogen atom ([H]); 391
C-C: [CH2]N + O=Cc1ccc2cc[c]cc2n1; 403
N-H: [NH]Cc1ccc2ccc(C=O)nc2c1 + hydrogen atom ([H]); 420
C-H: NCc1ccc2[c]cc(C=O)nc2c1 + hydrogen atom ([H]); 471
C-H: NCc1c[c]c2ccc(C=O)nc2c1 + hydrogen atom ([H]); 472
C-H: NCc1[c]cc2ccc(C=O)nc2c1 + hydrogen atom ([H]); 474
C-H: NCc1[c]c2nc(C=O)ccc2cc1 + hydrogen atom ([H]); 481
C-H: NCc1ccc2c[c]c(C=O)nc2c1 + hydrogen atom ([H]); 482

**NCc1ccc2ccc(CO)nc2c1**

C-N: amino radical ([NH2]) + [CH2]c1ccc2ccc(CO)nc2c1; 305
C-H: NCc1ccc2ccc([CH]O)nc2c1 + hydrogen atom ([H]); 331
C-H: N[CH]c1ccc2ccc(CO)nc2c1 + hydrogen atom ([H]); 333
C-O: [CH2]c1ccc2ccc(CN)cc2n1 + hydroxyl radical ([OH]); 356
C-C: [CH2]N + OCc1ccc2cc[c]cc2n1; 402
C-C: NCc1ccc2cc[c]nc2c1 + [CH2]O; 408
N-H: [NH]Cc1ccc2ccc(CO)nc2c1 + hydrogen atom ([H]); 423
O-H: NCc1ccc2ccc(C[O])nc2c1 + hydrogen atom ([H]); 449
C-H: NCc1ccc2[c]cc(CO)nc2c1 + hydrogen atom ([H]); 471
C-H: NCc1c[c]c2ccc(CO)nc2c1 + hydrogen atom ([H]); 472
C-H: NCc1[c]cc2ccc(CO)nc2c1 + hydrogen atom ([H]); 474
C-H: NCc1ccc2c[c]c(CO)nc2c1 + hydrogen atom ([H]); 475
C-H: NCc1[c]c2nc(CO)ccc2cc1 + hydrogen atom ([H]); 480

**NCc1ccc2ccc(Cl)nc2c1**

C-N: amino radical ([NH2]) + [CH2]c1ccc2ccc(Cl)nc2c1; 305
C-H: N[CH]c1ccc2ccc(Cl)nc2c1 + hydrogen atom ([H]); 332
C-Cl: NCc1ccc2cc[c]nc2c1 + chlorine atom ([Cl]); 387
C-C: [CH2]N + Clc1ccc2cc[c]cc2n1; 402
N-H: [NH]Cc1ccc2ccc(Cl)nc2c1 + hydrogen atom ([H]); 420
C-H: NCc1c[c]c2ccc(Cl)nc2c1 + hydrogen atom ([H]); 472
C-H: NCc1ccc2[c]cc(Cl)nc2c1 + hydrogen atom ([H]); 472
C-H: NCc1[c]cc2ccc(Cl)nc2c1 + hydrogen atom ([H]); 474
C-H: NCc1ccc2c[c]c(Cl)nc2c1 + hydrogen atom ([H]); 479
C-H: NCc1[c]c2nc(Cl)ccc2cc1 + hydrogen atom ([H]); 482

**NCc1ccc2ccc(N)nc2c1**

C-N: amino radical ([NH2]) + [CH2]c1ccc2ccc(N)nc2c1; 304
C-H: N[CH]c1ccc2ccc(N)nc2c1 + hydrogen atom ([H]); 329
N-H: [NH]c1ccc2ccc(CN)cc2n1 + hydrogen atom ([H]); 398
C-C: [CH2]N + Nc1ccc2cc[c]cc2n1; 399
N-H: [NH]Cc1ccc2ccc(N)nc2c1 + hydrogen atom ([H]); 419
C-N: NCc1ccc2cc[c]nc2c1 + amino radical ([NH2]); 438
C-H: NCc1c[c]c2ccc(N)nc2c1 + hydrogen atom ([H]); 470
C-H: NCc1ccc2[c]cc(N)nc2c1 + hydrogen atom ([H]); 471
C-H: NCc1ccc2c[c]c(N)nc2c1 + hydrogen atom ([H]); 472
C-H: NCc1[c]cc2ccc(N)nc2c1 + hydrogen atom ([H]); 473
C-H: NCc1[c]c2nc(N)ccc2cc1 + hydrogen atom ([H]); 480